A distorted molecule, calculated positions (Å) and forces (eV/Å, ±0.009). Atoms in the order of the SMILES, hydrogens last

# O=CCC(=O)CC(=O)O

Energy above the relaxed shape: 2.988 eV

atom x y z Fx Fy Fz
O1 -1.228 -1.343 1.174 -3.846 2.816 -5.854
C2 -1.843 -0.842 0.062 7.247 0.367 5.926
C3 -1.384 0.491 -0.650 4.026 -4.910 2.025
C4 -0.339 1.313 0.044 1.971 -3.223 1.237
O5 -0.441 2.475 0.205 -0.345 2.207 0.003
C6 0.927 0.535 0.753 -1.498 4.024 -4.720
C7 1.453 -0.482 -0.149 -1.514 -5.493 -2.774
O8 0.986 -1.013 -1.275 2.372 3.438 5.068
O9 2.465 -1.118 0.500 1.055 -1.350 -4.182
H10 -2.425 -1.423 -0.529 -2.325 -2.015 -1.250
H11 -2.157 1.033 -0.654 -6.175 4.415 -0.356
H12 -1.129 0.250 -1.653 0.458 -0.367 -0.748
H13 1.677 1.333 0.758 0.008 -0.102 0.440
H14 0.568 0.344 1.690 -0.339 -1.414 2.295
H15 2.834 -1.730 -0.302 -1.095 1.608 2.891